**Computed acidities of C#CCC(OC)N1CCCC1Cl (isolated molecules, 298.15 K, from a machine-learned potential, ±0.02 eV)**

{"ion_formed": "[C-]#CCC(OC)N1CCCC1Cl", "atom": "C", "deprotonation_enthalpy_ev": 16.146}